**Bonds broken and formed, computed (isolated molecules, 298.15 K, bond dissociation enthalpies in kJ/mol, ±2 kJ/mol)**

CCCC(CN)c1ccc(C(F)(F)F)cc1 + [H][H] → CCCCc1ccc(C(F)(F)F)cc1 + CN: ΔH -25.4 kJ/mol
  broken: C-C in CCCC(CN)c1ccc(C(F)(F)F)cc1 294.9, H-H in [H][H] 435.4
  formed: C-H in CCCCc1ccc(C(F)(F)F)cc1 367.9, C-H in CN 387.8

CN(C)C(CN)CCN + Cl → NCCl + CC(CN)N(C)C: ΔH 3.4 kJ/mol
  broken: C-C in CN(C)C(CN)CCN 340.6, Cl-H in Cl 431.1
  formed: C-Cl in NCCl 342.8, C-H in CC(CN)N(C)C 425.5